**Isomers, computed (isolated molecules, 298.15 K)**

C20H25NOS (±1.4 kJ/mol)

| isomer | ΔH relative to the lowest isomer listed (kJ/mol) |
| --- | --- |
| CSc1ccccc1/C=C\[C@H](C)Oc1ccncc1C(C)(C)C | 6.6 |
| CSc1ccccc1/C=C/[C@H](C)Oc1ccncc1C(C)(C)C | 0.0 |

C7H15N3OS (±0.9 kJ/mol)

| isomer | ΔH relative to the lowest isomer listed (kJ/mol) |
| --- | --- |
| NC[C@H]1CCN[C@H]2[C@H]1ON[C@H]2S | 16.9 |
| NC[C@H]1CCN[C@H]2[C@H]1ON[C@@H]2S | 15.6 |
| NC[C@H]1CCN[C@H]2[C@@H]1ON[C@H]2S | 1.2 |
| NC[C@H]1CCN[C@H]2[C@@H]1ON[C@@H]2S | 0.0 |

C12H19NO5S3 (±1.3 kJ/mol)

| isomer | ΔH relative to the lowest isomer listed (kJ/mol) |
| --- | --- |
| C#C[C@H]1COC[C@@H](CS[C@@]2(S(C)(=O)=O)C[C@H]2S(N)(=O)=O)C1 | 18.1 |
| C#C[C@H]1COC[C@H](CS[C@@]2(S(C)(=O)=O)C[C@@H]2S(N)(=O)=O)C1 | 7.2 |
| C#C[C@H]1COC[C@H](CS[C@]2(S(C)(=O)=O)C[C@@H]2S(N)(=O)=O)C1 | 3.9 |
| C#C[C@H]1COC[C@@H](CS[C@@]2(S(C)(=O)=O)C[C@@H]2S(N)(=O)=O)C1 | 0.0 |

C10H20S (±0.9 kJ/mol)

| isomer | ΔH relative to the lowest isomer listed (kJ/mol) |
| --- | --- |
| CC[C@H]1CCCCC[C@H]1SC | 6.1 |
| CC[C@H]1CCCCC[C@@H]1SC | 0.0 |

C7H8BrNO (±0.8 kJ/mol)

| isomer | ΔH relative to the lowest isomer listed (kJ/mol) |
| --- | --- |
| N#C[C@H]1C[C@@H](Br)CCC1=O | 10.4 |
| N#C[C@H]1C[C@H](Br)CCC1=O | 0.0 |

C7H13FN2 (±1.9 kJ/mol)

| isomer | ΔH relative to the lowest isomer listed (kJ/mol) |
| --- | --- |
| FN1CCN(C2CC2)CC1 | 275.7 |
| C=C[C@H](CF)N/C=C\CN | 130.0 |
| CC(C)C[C@](N)(C#N)CF | 7.1 |
| CC(C)[C@](N)(C#N)CCF | 0.0 |